Torsional profiles (computed, gas phase, the rest relaxed at each angle, atoms numbered as in the SMILES, hydrogens last, ±0.4 kJ/mol)

FCC1=NOCC1:

F1-C2-C3-N4 angle (degrees)  relative energy (kJ/mol)
0                            14
60                           16
120                          0
180                          8
240                          0
300                          16

Cc1ccc([C@@H]2C=CC=CC2=O)cc1:

C4-C5-C6-C7 angle (degrees)  relative energy (kJ/mol)
0                            3
60                           2
120                          9
180                          4
240                          2
300                          9

CC[C@@H](Cl)CF:

C2-C3-C5-F6 angle (degrees)  relative energy (kJ/mol)
0                            23
60                           0
120                          17
180                          7
240                          32
300                          9

COc1ccc(-c2ccn[nH]2)cc1:

C1-O2-C3-C4 angle (degrees)  relative energy (kJ/mol)
0                            0
60                           12
120                          12
180                          0
240                          12
300                          12

O=C(Cl)CS:

O1-C2-C4-S5 angle (degrees)  relative energy (kJ/mol)
0                            2
60                           5
120                          1
180                          12
240                          1
300                          5